**Effects of one substituent, computed (isolated molecules, 298.15 K, ±2 kJ/mol)**

**Bond dissociation enthalpy**

| substituent | molecule | product | bond dissociation enthalpy (kJ/mol) |
| --- | --- | --- | --- |
| dimethylamino | CC(=O)NCC(N)CN(C)C | CC(=O)NCC(N)[CH]N(C)C + [H] | 387.7 |
| mercapto | CC(=O)NCC(N)CS | CC(=O)NCC(N)[CH]S + [H] | 398.6 |
| carbamoyl | CC(=O)NCC(N)CC(N)=O | CC(=O)NCC(N)[CH]C(N)=O + [H] | 407.3 |
| methylthio | CSCC(N)CNC(C)=O | CS[CH]C(N)CNC(C)=O + [H] | 387.4 |
| methoxy | COCC(N)CNC(C)=O | CO[CH]C(N)CNC(C)=O + [H] | 402.7 |

| substituent | molecule | product | bond dissociation enthalpy (kJ/mol) |
| --- | --- | --- | --- |
| methylthio | CSc1ccc2nc(CO)[nH]c2c1 | CSc1c[c]c2nc(CO)[nH]c2c1 + [H] | 478.4 |
| fluoro | OCc1nc2ccc(F)cc2[nH]1 | OCc1nc2[c]cc(F)cc2[nH]1 + [H] | 480.4 |
| methyl | Cc1ccc2nc(CO)[nH]c2c1 | Cc1c[c]c2nc(CO)[nH]c2c1 + [H] | 478.1 |
| mercapto | OCc1nc2ccc(S)cc2[nH]1 | OCc1nc2[c]cc(S)cc2[nH]1 + [H] | 478.7 |
| benzyl | OCc1nc2ccc(Cc3ccccc3)cc2[nH]1 | OCc1nc2[c]cc(Cc3ccccc3)cc2[nH]1 + [H] | 478.8 |

**Hydrogenation of the C=O bond with [H][H]**

| substituent | molecule | product | reaction enthalpy (kJ/mol) |
| --- | --- | --- | --- |
| H | CC(=O)CCN | CC(O)CCN | -63.0 |
| vinyl | C=CCC(=O)CCN | C=CCC(O)CCN | -60.7 |
| mercapto | NCCC(=O)CS | NCCC(O)CS | -71.6 |
| propargyl | C#CCCC(=O)CCN | C#CCCC(O)CCN | -66.2 |
| dimethylamino | CN(C)CC(=O)CCN | CN(C)CC(O)CCN | -69.5 |